# Acidities, computed (gas phase, 298.15 K, ±0.018 eV)

## SCOc1ccccc1

| ion formed | atom | deprotonation enthalpy (eV) |
| --- | --- | --- |
| [S-]COc1ccccc1 | S | 14.855 |

## SCS

| ion formed | atom | deprotonation enthalpy (eV) |
| --- | --- | --- |
| [S-]CS | S | 14.994 |